## Computed isomers of C8H13ClO (isolated molecules, 298.15 K, ±0.009 eV)

isomer: enthalpy above the lowest of these (eV)
CC(C)C/C=C/C(=O)CCl: 0.000
CC(C)C/C=C\C(=O)CCl: 0.082